**Calculated bond dissociation enthalpies (gas phase, 298.15 K, some bonds left out, machine-learned potential, ±0.5 kcal/mol)**

O=[N+]([O-])c1ccc(F)nn1:

| bond | radicals formed | bond dissociation enthalpy (kcal/mol) |
| --- | --- | --- |
| C-N | O=[N+][O-] + Fc1cc[c]nn1 | 64.7 |
| C-H | O=[N+]([O-])c1c[c]c(F)nn1 + [H] | 114.6 |
| C-H | O=[N+]([O-])c1[c]cc(F)nn1 + [H] | 114.7 |
| C-F | O=[N+]([O-])c1cc[c]nn1 + [F] | 125.9 |

CC(=O)C(=O)CS(C)(=O)=O:

| bond | radicals formed | bond dissociation enthalpy (kcal/mol) |
| --- | --- | --- |
| C-S | [CH2]C(=O)C(C)=O + C[S](=O)=O | 62.6 |
| C-S | CC(=O)C(=O)C[S](=O)=O + [CH3] | 73.9 |
| C-C | C[C]=O + CS(=O)(=O)C[C]=O | 75.8 |
| C-C | CC(=O)[C]=O + [CH2]S(C)(=O)=O | 84.8 |
| C-C | [CH3] + CS(=O)(=O)CC(=O)[C]=O | 85.2 |
| C-H | [CH2]C(=O)C(=O)CS(C)(=O)=O + [H] | 95.7 |
| C-H | CC(=O)C(=O)[CH]S(C)(=O)=O + [H] | 98.9 |
| C-H | [CH2]S(=O)(=O)CC(=O)C(C)=O + [H] | 104.8 |

Brc1cccc(Cc2ccccc2)n1:

| bond | radicals formed | bond dissociation enthalpy (kcal/mol) |
| --- | --- | --- |
| C-Br | [Br] + [c]1cccc(Cc2ccccc2)n1 | 77.8 |
| C-H | Brc1cccc([CH]c2ccccc2)n1 + [H] | 81.4 |
| C-C | Brc1ccc[c]n1 + [CH2]c1ccccc1 | 88.7 |
| C-C | [CH2]c1cccc(Br)n1 + [c]1ccccc1 | 91.8 |
| C-H | Brc1c[c]cc(Cc2ccccc2)n1 + [H] | 112.3 |
| C-H | Brc1cccc(Cc2[c]cccc2)n1 + [H] | 112.4 |
| C-H | Brc1cccc(Cc2c[c]ccc2)n1 + [H] | 112.5 |
| C-H | Brc1cccc(Cc2cc[c]cc2)n1 + [H] | 112.9 |
| C-H | Brc1cc[c]c(Cc2ccccc2)n1 + [H] | 113.8 |
| C-H | Brc1[c]ccc(Cc2ccccc2)n1 + [H] | 114.7 |

COC(=O)c1ccc(P(C)(C)=O)o1:

| bond | radicals formed | bond dissociation enthalpy (kcal/mol) |
| --- | --- | --- |
| C-P | COC(=O)c1ccc([P](C)=O)o1 + [CH3] | 86.3 |
| C-O | [CH3] + CP(C)(=O)c1ccc(C([O])=O)o1 | 89.2 |
| C-H | [CH2]OC(=O)c1ccc(P(C)(C)=O)o1 + [H] | 99.3 |
| C-O | C[O] + CP(C)(=O)c1ccc([C]=O)o1 | 100.1 |
| C-H | [CH2]P(C)(=O)c1ccc(C(=O)OC)o1 + [H] | 103.3 |
| C-P | COC(=O)c1cc[c]o1 + C[P](C)=O | 104.4 |
| C-C | CO[C]=O + CP(C)(=O)c1cc[c]o1 | 113.3 |
| C-H | COC(=O)c1[c]cc(P(C)(C)=O)o1 + [H] | 120.7 |
| C-H | COC(=O)c1c[c]c(P(C)(C)=O)o1 + [H] | 121.4 |

CSc1cnc([N+](=O)[O-])cn1:

| bond | radicals formed | bond dissociation enthalpy (kcal/mol) |
| --- | --- | --- |
| C-N | CSc1cn[c]cn1 + O=[N+][O-] | 66.4 |
| C-S | [CH3] + O=[N+]([O-])c1cnc([S])cn1 | 76.5 |
| C-S | C[S] + O=[N+]([O-])c1cn[c]cn1 | 86.7 |
| C-H | [CH2]Sc1cnc([N+](=O)[O-])cn1 + [H] | 95.4 |
| C-H | CSc1[c]nc([N+](=O)[O-])cn1 + [H] | 108.5 |
| C-H | CSc1cnc([N+](=O)[O-])[c]n1 + [H] | 109.8 |

CC(=O)OCC(C)CN(C)C:

| bond | radicals formed | bond dissociation enthalpy (kcal/mol) |
| --- | --- | --- |
| C-N | C[N]CC(C)COC(C)=O + [CH3] | 78.5 |
| C-N | [CH2]C(C)COC(C)=O + C[N]C | 80.3 |
| C-C | C[CH]COC(C)=O + [CH2]N(C)C | 81.3 |
| C-C | [CH2]OC(C)=O + C[CH]CN(C)C | 88.9 |
| C-C | CC(=O)OC[CH]CN(C)C + [CH3] | 89.9 |
| C-O | CC([O])=O + [CH2]C(C)CN(C)C | 90.2 |
| C-H | CC(=O)OCC(C)[CH]N(C)C + [H] | 91.3 |
| C-H | [CH2]N(C)CC(C)COC(C)=O + [H] | 93.4 |
| C-C | [CH3] + CC(CO[C]=O)CN(C)C | 94.0 |
| C-H | C[C](COC(C)=O)CN(C)C + [H] | 97.7 |
| C-H | [CH2]C(=O)OCC(C)CN(C)C + [H] | 98.5 |
| C-H | CC(=O)O[CH]C(C)CN(C)C + [H] | 99.6 |
| C-O | C[C]=O + CC(C[O])CN(C)C | 99.9 |
| C-H | [CH2]C(COC(C)=O)CN(C)C + [H] | 101.9 |

C=CCC=CC(=O)CC(N)=O:

| bond | radicals formed | bond dissociation enthalpy (kcal/mol) |
| --- | --- | --- |
| C-H | C=C[CH]C=CC(=O)CC(N)=O + [H] | 73.4 |
| C-C | C=CCC=C[C]=O + [CH2]C(N)=O | 81.4 |
| C-C | [CH2]C(=O)C=CCC=C + N[C]=O | 83.5 |
| C-C | [CH]=C + [CH2]C=CC(=O)CC(N)=O | 83.9 |
| C-C | [CH2]C=C + [CH]=CC(=O)CC(N)=O | 87.4 |
| C-H | C=CCC=CC(=O)[CH]C(N)=O + [H] | 91.0 |
| C-C | [CH]=CCC=C + NC(=O)C[C]=O | 98.9 |
| C-N | C=CCC=CC(=O)C[C]=O + [NH2] | 102.1 |
| C-H | C=CC[C]=CC(=O)CC(N)=O + [H] | 107.7 |
| C-H | C=[C]CC=CC(=O)CC(N)=O + [H] | 108.1 |
| C-H | C=CCC=[C]C(=O)CC(N)=O + [H] | 109.7 |
| C-H | [CH]=CCC=CC(=O)CC(N)=O + [H] | 111.2 |
| N-H | C=CCC=CC(=O)CC([NH])=O + [H] | 114.7 |

CC(C)(C)C1CS1:

| bond | radicals formed | bond dissociation enthalpy (kcal/mol) |
| --- | --- | --- |
| C-C | C[C](C)C + [CH]1CS1 | 89.9 |
| C-H | CC(C)(C)[C]1CS1 + [H] | 99.5 |
| C-H | CC(C)(C)C1[CH]S1 + [H] | 100.6 |
| C-H | [CH2]C(C)(C)C1CS1 + [H] | 102.3 |